Heats of reaction, calculated (isolated molecules, 298.15 K, ±0.5 to 1.2 kcal/mol)

| reaction | type | reaction enthalpy (kcal/mol) | Gibbs energy of reaction (kcal/mol) | log10 K |
| --- | --- | --- | --- | --- |
| COC(=O)COC(=O)OCc1ccc(C#N)cc1 + nitric acid, O[N+](=O)[O-] → COC(=O)COC(=O)OCc1ccc(C#N)c([N+](=O)[O-])c1 + water, O | nitration of the aromatic ring with nitric acid | -23.1 | -21.4 | 15.7 |
| COC(=O)COC(=O)OCc1ccc(C#N)cc1 + water, O → COC(=O)COC(=O)OCc1ccc(C(N)=O)cc1 | addition of water to the C≡N bond | -17.8 | -6.3 | 4.6 |
| CN(CBr)c1sncc1OC(=O)c1cccc2c1CCCC2 + chlorine, ClCl → CN(CBr)c1sncc1OC(=O)c1cccc2c1CC(Cl)CC2 + hydrogen chloride, Cl | chlorination of a saturated carbon | -33.0 | -31.8 | 23.3 |
| CN(CBr)c1sncc1OC(=O)c1cccc2c1CCCC2 + chlorine, ClCl → CN(CBr)c1sncc1OC(=O)c1ccc(Cl)c2c1CCCC2 + hydrogen chloride, Cl | chlorination of the aromatic ring | -28.9 | -28.2 | 20.7 |
| C[Si](C)(C)C1(C=O)NOCC1NCCCc1c[nH]cc1F + hydrogen cyanide, C#N → C[Si](C)(C)C1(C(O)C#N)NOCC1NCCCc1c[nH]cc1F | addition of hydrogen cyanide to the carbonyl group | -8.9 | 3.3 | -2.4 |
| C[Si](C)(C)C1(C=O)NOCC1NCCCc1c[nH]cc1F + methane, C → CCCNC1CONC1(C=O)[Si](C)(C)C + Cc1c[nH]cc1F | exchange of groups with methane | 5.5 | 0.8 | -0.6 |
| C=CC1COC(N(C)C)C1 + hydrogen bromide, Br → CN(C)C1CC(CCBr)CO1 | addition of hydrogen bromide to the C=C bond | -17.0 | -5.9 | 4.3 |
| C=CC1COC(N(C)C)C1 + hydrogen chloride, Cl → CN(C)C1CC(CCCl)CO1 | addition of hydrogen chloride to the C=C bond | -14.7 | -3.8 | 2.8 |
| C=C(Br)C1CO1 + chlorine, ClCl → C=C(Br)C1(Cl)CO1 + hydrogen chloride, Cl | chlorination of a saturated carbon | -28.4 | -27.7 | 20.3 |
| C=C(Br)C1CO1 + water, O → OCC(Br)C1CO1 | addition of water to the C=C bond | -10.6 | 0.6 | -0.5 |
| NC(=O)C(Cl)CO + chlorine, ClCl → NC(=O)C(Cl)C(O)Cl + hydrogen chloride, Cl | chlorination of a saturated carbon | -32.8 | -31.8 | 23.3 |
| NC(=O)C(Cl)CO + methane, C → CC(Cl)C(N)=O + methanol, CO | exchange of groups with methane | 7.2 | 4.5 | -3.3 |